Conformers (computed, gas phase, atoms numbered as in the SMILES, hydrogens last, ±0.1 kcal/mol)

**COCC(=O)/C=C/[C@H](O)Cl**

{"conformer": "1", "shape": "C1-O2-C3-C4 71°; O2-C3-C4-O5 -153°; C3-C4-C6-C7 -174°; C6-C7-C8-O9 0°; C7-C8-O9-H19 177°", "delta_e_kcal_per_mol": 0.00}
{"conformer": "2", "shape": "C1-O2-C3-C4 -72°; O2-C3-C4-O5 151°; C3-C4-C6-C7 -179°; C6-C7-C8-O9 0°; C7-C8-O9-H19 178°", "delta_e_kcal_per_mol": 0.20}
{"conformer": "3", "shape": "C1-O2-C3-C4 66°; O2-C3-C4-O5 -132°; C3-C4-C6-C7 4°; C6-C7-C8-O9 -1°; C7-C8-O9-H19 179°", "delta_e_kcal_per_mol": 0.51}
{"conformer": "4", "shape": "C1-O2-C3-C4 180°; O2-C3-C4-O5 177°; C3-C4-C6-C7 -176°; C6-C7-C8-O9 -129°; C7-C8-O9-H19 -179°", "delta_e_kcal_per_mol": 0.55}
{"conformer": "5", "shape": "C1-O2-C3-C4 -74°; O2-C3-C4-O5 1°; C3-C4-C6-C7 -178°; C6-C7-C8-O9 1°; C7-C8-O9-H19 179°", "delta_e_kcal_per_mol": 0.56}

**COCC(=O)/C=C\[C@H](O)Cl**

{"conformer": "1", "shape": "C1-O2-C3-C4 180°; O2-C3-C4-O5 -175°; C3-C4-C6-C7 -179°; C6-C7-C8-O9 27°; C7-C8-O9-H19 -45°; hydrogen bond O9-H···O5 1.69 Å", "delta_e_kcal_per_mol": 0.00}
{"conformer": "2", "shape": "C1-O2-C3-C4 -75°; O2-C3-C4-O5 -1°; C3-C4-C6-C7 -177°; C6-C7-C8-O9 24°; C7-C8-O9-H19 -43°; hydrogen bond O9-H···O5 1.69 Å", "delta_e_kcal_per_mol": 0.71}
{"conformer": "3", "shape": "C1-O2-C3-C4 179°; O2-C3-C4-O5 -177°; C3-C4-C6-C7 173°; C6-C7-C8-O9 -145°; C7-C8-O9-H19 177°", "delta_e_kcal_per_mol": 2.03}
{"conformer": "4", "shape": "C1-O2-C3-C4 179°; O2-C3-C4-O5 -175°; C3-C4-C6-C7 -162°; C6-C7-C8-O9 -79°; C7-C8-O9-H19 77°; hydrogen bond O9-H···O5 2.04 Å", "delta_e_kcal_per_mol": 2.86}

**COCC(=O)/C=C/C(O)O**

{"conformer": "1", "shape": "C1-O2-C3-C4 -71°; O2-C3-C4-O5 152°; C3-C4-C6-C7 176°; C6-C7-C8-O9 -124°; C7-C8-O9-H19 54°", "delta_e_kcal_per_mol": 0.00}
{"conformer": "2", "shape": "C1-O2-C3-C4 -179°; O2-C3-C4-O5 -167°; C3-C4-C6-C7 -180°; C6-C7-C8-O9 -123°; C7-C8-O9-H19 55°", "delta_e_kcal_per_mol": 0.09}
{"conformer": "3", "shape": "C1-O2-C3-C4 180°; O2-C3-C4-O5 -169°; C3-C4-C6-C7 -174°; C6-C7-C8-O9 -137°; C7-C8-O9-H19 -176°", "delta_e_kcal_per_mol": 0.23}
{"conformer": "4", "shape": "C1-O2-C3-C4 -74°; O2-C3-C4-O5 3°; C3-C4-C6-C7 179°; C6-C7-C8-O9 -1°; C7-C8-O9-H19 179°", "delta_e_kcal_per_mol": 0.37}
{"conformer": "5", "shape": "C1-O2-C3-C4 66°; O2-C3-C4-O5 -134°; C3-C4-C6-C7 7°; C6-C7-C8-O9 1°; C7-C8-O9-H19 180°", "delta_e_kcal_per_mol": 0.42}

**COCC(=O)/C=C\[C@H](O)P(C)C**

{"conformer": "1", "shape": "C1-O2-C3-C4 72°; O2-C3-C4-O5 -153°; C3-C4-C6-C7 -172°; C6-C7-C8-O9 24°; C7-C8-O9-H21 -45°; hydrogen bond O9-H···O5 1.74 Å", "delta_e_kcal_per_mol": 0.00}
{"conformer": "2", "shape": "C1-O2-C3-C4 -72°; O2-C3-C4-O5 150°; C3-C4-C6-C7 -177°; C6-C7-C8-O9 28°; C7-C8-O9-H21 -42°; hydrogen bond O9-H···O5 1.72 Å", "delta_e_kcal_per_mol": 0.22}
{"conformer": "3", "shape": "C1-O2-C3-C4 180°; O2-C3-C4-O5 -170°; C3-C4-C6-C7 169°; C6-C7-C8-O9 -147°; C7-C8-O9-H21 -171°", "delta_e_kcal_per_mol": 1.77}
{"conformer": "4", "shape": "C1-O2-C3-C4 71°; O2-C3-C4-O5 -147°; C3-C4-C6-C7 170°; C6-C7-C8-O9 -148°; C7-C8-O9-H21 -172°", "delta_e_kcal_per_mol": 1.81}

**COCC(=O)/C=C/[C@H](O)S**

{"conformer": "1", "shape": "C1-O2-C3-C4 -180°; O2-C3-C4-O5 -163°; C3-C4-C6-C7 180°; C6-C7-C8-O9 9°; C7-C8-O9-H19 -168°", "delta_e_kcal_per_mol": 0.00}
{"conformer": "2", "shape": "C1-O2-C3-C4 66°; O2-C3-C4-O5 -135°; C3-C4-C6-C7 6°; C6-C7-C8-O9 8°; C7-C8-O9-H19 -167°", "delta_e_kcal_per_mol": 0.25}
{"conformer": "3", "shape": "C1-O2-C3-C4 72°; O2-C3-C4-O5 -149°; C3-C4-C6-C7 -176°; C6-C7-C8-O9 2°; C7-C8-O9-H19 -74°", "delta_e_kcal_per_mol": 0.62}
{"conformer": "4", "shape": "C1-O2-C3-C4 180°; O2-C3-C4-O5 177°; C3-C4-C6-C7 -176°; C6-C7-C8-O9 -129°; C7-C8-O9-H19 -167°", "delta_e_kcal_per_mol": 1.09}
{"conformer": "5", "shape": "C1-O2-C3-C4 -75°; O2-C3-C4-O5 2°; C3-C4-C6-C7 2°; C6-C7-C8-O9 8°; C7-C8-O9-H19 -168°", "delta_e_kcal_per_mol": 1.12}

**COCC(=O)/C=C\[C@H](O)S**

{"conformer": "1", "shape": "C1-O2-C3-C4 72°; O2-C3-C4-O5 -153°; C3-C4-C6-C7 -176°; C6-C7-C8-O9 32°; C7-C8-O9-H19 -56°; hydrogen bond O9-H···O5 1.76 Å", "delta_e_kcal_per_mol": 0.00}
{"conformer": "2", "shape": "C1-O2-C3-C4 -75°; O2-C3-C4-O5 0°; C3-C4-C6-C7 -174°; C6-C7-C8-O9 34°; C7-C8-O9-H19 -57°; hydrogen bond O9-H···O5 1.77 Å", "delta_e_kcal_per_mol": 0.07}
{"conformer": "3", "shape": "C1-O2-C3-C4 76°; O2-C3-C4-O5 -2°; C3-C4-C6-C7 -175°; C6-C7-C8-O9 35°; C7-C8-O9-H19 -57°; hydrogen bond O9-H···O5 1.77 Å", "delta_e_kcal_per_mol": 0.22}
{"conformer": "4", "shape": "C1-O2-C3-C4 71°; O2-C3-C4-O5 -150°; C3-C4-C6-C7 178°; C6-C7-C8-O9 -153°; C7-C8-O9-H19 -174°", "delta_e_kcal_per_mol": 0.84}
{"conformer": "5", "shape": "C1-O2-C3-C4 -179°; O2-C3-C4-O5 -175°; C3-C4-C6-C7 172°; C6-C7-C8-O9 -150°; C7-C8-O9-H19 -173°", "delta_e_kcal_per_mol": 0.86}